## Electron affinities of radicals, computed (isolated molecules, 298.15 K, ±2 kJ/mol)

| radical | anion | electron affinity (kJ/mol) |
| --- | --- | --- |
| N#C[CH]NS(=O)(=O)CO | N#C[CH-]NS(=O)(=O)CO | 233 |
| N#CC[N]S(=O)(=O)CO | N#CC[N-]S(=O)(=O)CO | 374 |
| N#CCNS(=O)(=O)[CH]O | N#CCNS(=O)(=O)[CH-]O | 201 |
| N#CCNS(=O)(=O)C[O] | N#CCNS(=O)(=O)C[O-] | 356 |
| N#C[CH]NS(=O)(=O)CS | N#C[CH-]NS(=O)(=O)CS | 229 |
| N#CC[N]S(=O)(=O)CS | N#CC[N-]S(=O)(=O)CS | 371 |
| N#CCNS(=O)(=O)[CH]S | N#CCNS(=O)(=O)[CH-]S | 254 |
| N#CCNS(=O)(=O)C[S] | N#CCNS(=O)(=O)C[S-] | 326 |
| N#C[CH]S(=O)(=O)NCF | N#C[CH-]S(=O)(=O)NCF | 310 |
| N#CCS(=O)(=O)[N]CF | N#CCS(=O)(=O)[N-]CF | 400 |